Geometry (calculated, gas phase, Å, at the energy minimum):

**CN(/C=N\c1cnc2cnccc2n1)N[C@H]1CSS[C@H]1[N+](=O)[O-], C12H13N7O2S2**

36
CN(/C=N\c1cnc2cnccc2n1)N[C@H]1CSS[C@H]1[N+](=O)[O-] C12H13N7O2S2
C 2.172 0.209 1.121
H 3.336 -0.575 -0.519
S -4.148 -1.406 -0.189
H 0.278 0.008 -1.020
C 3.208 -0.555 0.554
N 1.056 0.898 3.159
C -0.871 2.386 -0.912
N 3.909 -1.303 2.740
H -3.243 0.772 0.225
C 0.386 1.619 0.955
H 4.826 -1.878 0.980
C -1.290 1.493 -3.146
N -0.462 2.483 0.309
H -1.274 3.290 -1.359
H -1.207 -0.267 0.684
C 4.025 -1.276 1.388
S -2.997 -2.631 -1.373
H 2.832 -0.602 4.352
H -3.169 0.331 -1.495
C 0.273 1.597 2.393
H -1.558 2.528 -3.337
H -2.116 0.840 -3.418
N -0.298 -2.578 -1.044
H -1.592 -2.516 0.570
H -0.505 2.194 2.851
O 0.733 -2.273 -0.464
N 1.322 0.933 0.328
N -0.687 0.011 -1.366
N -0.975 1.328 -1.739
H -0.425 1.228 -3.752
C -1.565 -0.524 -0.317
O -0.381 -3.260 -2.048
C 2.940 -0.590 3.274
C 2.037 0.186 2.519
C -1.563 -2.073 -0.423
C -3.010 -0.024 -0.480

Rotational constants (GHz): 0.353, 0.171, 0.148

**CN(/C=N\c1cnc2cnccc2n1)N[C@H]1CSS[C@@H]1[N+](=O)[O-], C12H13N7O2S2**

36
CN(/C=N\c1cnc2cnccc2n1)N[C@H]1CSS[C@@H]1[N+](=O)[O-] C12H13N7O2S2
C 1.891 -1.675 -3.514
H -1.556 0.552 3.348
C -1.590 2.259 0.443
H -1.191 -0.166 -0.366
N 3.196 -1.334 -3.367
H -0.177 -1.344 -3.044
H -2.291 -1.029 2.941
C 2.482 0.408 -1.874
O 2.056 -0.706 1.192
N 2.855 1.447 -1.064
H 2.129 2.894 0.197
C 1.889 2.060 -0.449
C 0.501 1.689 -0.582
O 1.739 -2.489 -0.006
H -2.200 3.123 0.694
H -4.210 0.582 0.161
C -1.366 -0.455 2.975
C 0.848 -1.035 -2.891
H -4.035 2.123 1.024
C -3.676 1.100 0.955
N -1.681 -0.170 0.537
C -0.699 -0.423 1.599
N 0.131 0.696 -1.370
H 4.503 -0.040 -2.439
S -0.026 -2.829 2.766
H 1.702 -2.512 -4.173
N -2.254 1.106 0.663
C 1.135 0.043 -2.035
C -0.042 -1.776 1.295
H -0.562 -2.321 0.512
S -0.187 -1.252 4.081
H -3.865 0.587 1.896
C 3.466 -0.323 -2.570
N -0.384 2.516 0.060
N 1.373 -1.628 0.777
H 0.099 0.324 1.629

Rotational constants (GHz): 0.347, 0.200, 0.156